Distorted molecules: calculated positions (Å) and forces (kcal/mol/Å, ±0.2); atoms in the order of the SMILES, hydrogens last

CSC[C@H](F)c1ccc(N)cc1:

Energy above the relaxed shape: 25.6 kcal/mol

atom x y z Fx Fy Fz
C1 -0.633 -2.129 1.338 0.2 0.1 -0.5
S2 -2.068 -2.254 0.254 0.1 -0.1 -0.3
C3 -1.313 -1.980 -1.363 -0.2 -0.5 -0.5
C4 -1.248 -0.514 -1.762 0.9 0.4 1.8
F5 -0.770 -0.483 -3.078 0.0 -0.4 -1.2
C6 -0.361 0.318 -0.890 -2.8 -1.6 -1.9
C7 -0.904 1.189 0.048 14.5 -0.2 0.1
C8 -0.090 1.900 0.919 54.5 17.1 24.6
C9 1.396 1.845 0.964 -199.9 -171.5 -210.2
N10 2.121 2.434 1.762 116.8 109.2 116.0
C11 1.847 0.901 -0.097 11.9 37.8 45.5
C12 1.025 0.187 -0.954 -3.5 9.3 10.3
H13 0.123 -2.855 1.045 -0.1 0.1 0.0
H14 -0.212 -1.128 1.339 0.0 0.4 -0.2
H15 -0.987 -2.371 2.337 -0.2 -0.3 0.5
H16 -1.927 -2.514 -2.088 0.1 -0.1 0.2
H17 -0.314 -2.418 -1.375 -0.2 0.2 0.1
H18 -2.255 -0.097 -1.778 -0.3 0.0 0.1
H19 -1.978 1.304 0.111 0.4 1.3 1.4
H20 -0.528 2.566 1.650 -7.2 1.4 0.8
H21 1.723 3.278 2.140 3.4 0.8 9.5
H22 3.061 2.584 1.436 6.7 -0.2 7.9
H23 2.922 0.791 -0.161 3.4 -4.1 -4.7
H24 1.466 -0.473 -1.690 1.6 0.9 0.7

Cc1ccc(CC(=O)C(=O)CC(N)=O)cc1:

Energy above the relaxed shape: 32.2 kcal/mol

atom x y z Fx Fy Fz
C1 -1.465 -3.461 1.535 5.2 3.7 5.8
C2 -0.486 -2.476 0.961 -54.7 -41.6 -87.7
C3 0.381 -1.720 1.567 -10.6 -42.6 266.0
C4 1.270 -0.833 1.246 60.7 66.5 -71.6
C5 1.332 -0.625 -0.130 12.0 13.3 -13.6
C6 2.265 0.422 -0.698 0.3 0.1 -2.8
C7 1.520 1.727 -0.644 0.3 -0.7 -0.4
O8 1.654 2.551 0.236 0.0 0.2 0.4
C9 0.489 1.977 -1.762 -0.5 0.5 -0.4
O10 0.606 1.392 -2.813 0.1 0.0 0.2
C11 -0.598 2.984 -1.479 0.4 -0.5 -0.1
C12 -1.655 2.388 -0.548 -0.1 0.3 -1.1
N13 -1.302 2.341 0.758 0.3 -0.2 0.7
O14 -2.719 1.989 -0.971 0.1 -0.2 0.2
C15 0.469 -1.344 -0.957 1.1 1.2 -1.2
C16 -0.425 -2.258 -0.416 -12.0 -9.5 -18.2
H17 -2.489 -3.113 1.400 0.7 0.9 -0.4
H18 -1.381 -4.429 1.041 1.0 1.5 -0.4
H19 -1.296 -3.607 2.600 0.6 0.7 0.2
H20 0.350 -1.910 2.852 1.6 11.4 -77.3
H21 1.930 -0.277 1.901 -5.8 -6.1 4.4
H22 3.163 0.517 -0.091 -0.3 -0.1 -0.1
H23 2.523 0.185 -1.727 0.2 0.6 0.1
H24 -1.084 3.236 -2.415 -0.1 -0.1 0.1
H25 -0.151 3.862 -1.016 0.0 0.3 0.2
H26 -1.924 1.883 1.398 0.0 0.0 0.1
H27 -0.387 2.622 1.060 -0.3 0.1 -0.1
H28 0.496 -1.181 -2.026 -0.1 0.0 0.1
H29 -1.085 -2.808 -1.073 0.0 0.4 -3.4

OCC/C(=C\CF)C1CC1:

Energy above the relaxed shape: 35.2 kcal/mol

atom x y z Fx Fy Fz
O1 -2.330 -0.332 -0.117 9.5 77.2 -113.5
C2 -1.561 -1.373 0.227 19.2 -112.6 -50.4
C3 -0.131 -1.470 -0.405 -28.0 52.9 -1.6
C4 0.570 -0.112 -0.157 -37.8 -118.3 -2.4
C5 0.795 0.684 -1.118 44.8 106.1 -69.6
C6 0.416 0.468 -2.541 3.4 44.0 -4.2
F7 -0.963 0.586 -2.718 -19.2 -10.8 3.5
C8 0.926 0.057 1.169 16.0 53.6 122.0
C9 -0.076 0.827 2.171 43.5 -34.7 -12.9
C10 1.224 1.460 1.765 -23.4 -6.3 -22.8
H11 -2.025 -0.019 -1.155 -31.1 -27.9 98.9
H12 -1.498 -1.486 1.260 3.4 7.6 43.7
H13 -2.041 -2.397 -0.110 11.2 35.1 10.9
H14 -0.232 -1.695 -1.469 0.2 1.9 1.6
H15 0.405 -2.262 0.051 11.5 -17.4 13.2
H16 1.357 1.657 -0.897 -22.0 -32.5 -10.0
H17 0.782 1.298 -3.155 8.9 -7.5 3.1
H18 0.735 -0.450 -2.969 3.2 -20.7 -4.5
H19 1.491 -0.751 1.661 -10.4 8.4 -8.1
H20 -0.962 1.121 1.707 -26.3 14.7 -17.7
H21 -0.237 0.392 3.147 8.6 1.5 1.1
H22 1.130 2.324 1.069 6.7 -17.7 17.7
H23 1.983 1.510 2.517 7.9 3.4 2.1

O=C(CO)[C@H](O)Cl:

Energy above the relaxed shape: 16.0 kcal/mol

atom x y z Fx Fy Fz
O1 0.630 0.272 1.424 -22.2 -8.8 -82.4
C2 0.211 0.075 0.246 -0.8 -21.9 72.5
C3 0.246 -1.317 -0.362 5.3 29.1 -32.2
O4 0.846 -2.255 0.412 25.8 4.0 75.6
C5 -0.521 1.180 -0.522 -2.2 12.6 160.0
O6 -0.133 2.371 0.081 -9.8 -6.9 4.1
Cl7 -2.297 0.817 -0.291 12.3 2.8 -7.3
H8 0.887 -1.231 -1.262 -14.0 6.4 -5.1
H9 -0.780 -1.598 -0.671 10.4 3.4 3.7
H10 1.187 -1.765 1.241 -18.8 -26.7 -39.9
H11 -0.276 1.159 -1.464 18.2 4.2 -121.4
H12 0.038 2.168 1.040 -4.2 1.9 -27.7